# Computed bond lengths and angles of C=C[C@@H](CC(=O)O)O/C=C/C(C)(C)C (gas phase, atoms numbered as in the SMILES, hydrogens last)

bond: length (Å)
C1=C2: 1.331
C2-C3: 1.495
C3-C4: 1.529
C4-C5: 1.501
C5=O6: 1.204
C5-O7: 1.347
C3-O8: 1.424
O8-C9: 1.362
C9=C10: 1.335
C10-C11: 1.509
C11-C12: 1.525
C11-C13: 1.532
C11-C14: 1.532

angle: value (degrees)
C1-C2-C3: 123.1
C2-C3-C4: 111.1
C2-C3-O8: 106.9
C4-C3-O8: 109.5
C3-C4-C5: 111.6
C4-C5-O6: 125.3
C4-C5-O7: 112.1
O6-C5-O7: 122.6
C3-O8-C9: 117.1
O8-C9-C10: 128.1
C9-C10-C11: 124.9
C10-C11-C12: 112.8
C10-C11-C13: 108.5
C10-C11-C14: 108.4